## Calculated isomers (isolated molecules, 298.15 K)

### C7H9NOS (±0.009 eV)

isomer	relative enthalpy (eV)
CC#CC[C@H](C#N)[S@@](C)=O	0.000
CC#CC[C@H](C#N)[S@](C)=O	0.028

### C4H2F4N2O (±0.02 eV)

isomer	relative enthalpy (eV)
Fc1cc(OC(F)(F)F)[nH]n1	0.402
Oc1nc(C(F)(F)F)[nH]c1F	0.000

### C7H7NO3S (±0.01 eV)

isomer	relative enthalpy (eV)
COC(=O)c1cc(/C=N/O)cs1	0.000
COC(=O)c1cc(/C=N\O)cs1	0.018

### C4H8BNO2 (±0.016 eV)

isomer	relative enthalpy (eV)
N/C=C/C=C/B(O)O	0.000
C=CN1C[C@H]1B(O)O	1.005
NC[C@H]1C=C1B(O)O	1.447
CC(=O)NBCC=O	1.256

### C12H14O (±0.01 eV)

isomer	relative enthalpy (eV)
Cc1ccc(/C=C(/O)C2CC2)cc1	0.085
Cc1ccc(/C=C(\O)C2CC2)cc1	0.000

### C14H12N2O4S (±0.04 eV)

isomer	relative enthalpy (eV)
COc1cccc2ccc(NS(=O)(=O)c3ncco3)cc12	1.043
CS(=O)(=O)c1nc(C(=O)Nc2ccccc2)ccc1C=O	0.000
CS(=O)(=O)c1ccc2nccc([C@H](O)c3ccno3)c2c1	1.540
C#Cc1c(Oc2ncccn2)ccc(OC)c1S(C)(=O)=O	2.900